Distorted molecules: calculated positions (Å) and forces (eV/Å, ±0.009); atoms in the order of the SMILES, hydrogens last

# O/C(=C\C(F)F)CF

Energy above the relaxed shape: 0.166 eV

atom	x (Å)	y (Å)	z (Å)	Fx (eV/Å)	Fy (eV/Å)	Fz (eV/Å)
O1	-0.749	1.150	-1.076	-0.700	-1.862	0.874
C2	-0.537	0.027	-0.288	-0.310	0.770	-0.888
C3	0.554	-0.335	0.398	0.043	1.724	-0.576
C4	1.812	0.466	0.501	-0.354	1.060	0.817
F5	2.040	0.947	1.801	-0.404	-0.635	-1.288
F6	1.767	1.613	-0.298	-0.066	-0.790	0.454
C7	-1.763	-0.834	-0.344	-1.081	0.970	-0.708
F8	-1.634	-1.951	0.405	0.123	-0.599	0.512
H9	0.024	1.683	-1.024	1.027	0.752	0.033
H10	0.466	-1.240	0.923	0.250	-0.931	0.640
H11	2.695	-0.069	0.216	0.449	-0.242	-0.086
H12	-2.651	-0.250	-0.003	0.704	-0.345	-0.027
H13	-1.992	-1.130	-1.380	0.321	0.128	0.242

# CO[C@H]1C=CC2=CC=C[C@@H]21

Energy above the relaxed shape: 7.827 eV

atom	x (Å)	y (Å)	z (Å)	Fx (eV/Å)	Fy (eV/Å)	Fz (eV/Å)
C1	-2.278	-1.540	0.609	-0.616	-0.114	5.895
O2	-2.009	-0.681	-0.393	1.358	0.271	-1.386
C3	-0.532	-0.575	-0.752	-6.939	10.370	1.750
C4	-0.468	0.325	-1.964	0.263	1.856	-1.961
C5	0.491	1.371	-1.788	-5.891	-11.087	9.719
C6	0.990	1.079	-0.458	7.199	3.719	-0.498
C7	2.277	1.015	0.333	-0.853	4.581	-8.793
C8	2.298	0.359	1.462	-13.568	-2.179	-4.887
C9	0.794	-0.178	1.387	6.474	1.885	1.211
C10	0.083	0.496	0.331	0.621	-9.107	-0.316
H11	-1.811	-2.478	0.616	1.081	-1.401	-0.775
H12	-3.328	-1.790	0.879	0.189	0.799	-1.358
H13	-1.980	-1.227	1.876	-0.227	0.062	-3.353
H14	-0.162	-1.426	-0.828	3.641	-7.477	-0.279
H15	-1.159	0.233	-2.892	1.278	-0.004	1.832
H16	0.810	1.867	-2.440	4.653	7.709	-9.397
H17	3.052	1.477	-0.287	0.620	-0.141	0.983
H18	3.022	0.283	2.005	7.622	-1.499	6.522
H19	0.516	-0.652	2.217	-2.051	-1.796	2.891
H20	-0.508	1.117	0.770	-4.855	3.554	2.198

# COCC(=O)C(=O)CCl

Energy above the relaxed shape: 6.715 eV

atom	x (Å)	y (Å)	z (Å)	Fx (eV/Å)	Fy (eV/Å)	Fz (eV/Å)
C1	-2.162	1.153	0.987	-4.969	-4.375	3.321
O2	-1.139	0.812	1.787	4.084	0.641	4.641
C3	-0.139	-0.169	1.526	-11.545	5.407	-13.208
C4	0.296	0.385	0.096	5.332	-23.034	13.321
O5	0.389	1.269	-0.409	-0.507	22.856	-12.196
C6	1.529	-0.730	-0.443	-2.393	-1.288	-1.693
O7	1.880	-1.745	0.113	0.233	0.840	0.302
C8	1.881	-0.527	-1.968	-4.159	-1.122	2.029
Cl9	0.397	-1.159	-3.021	1.675	1.100	1.408
H10	-2.786	0.122	1.121	0.282	2.075	-1.549
H11	-2.130	1.459	0.012	1.073	0.680	-2.473
H12	-2.805	1.825	1.589	0.643	0.054	-0.525
H13	-0.572	-0.966	0.842	-0.736	-0.785	2.036
H14	0.534	-0.528	2.009	7.709	-3.189	6.914
H15	2.598	-1.193	-2.121	3.005	-2.741	-1.151
H16	2.164	0.424	-2.167	0.271	2.881	-1.181

# F[C@H](Br)CCc1ccccc1

Energy above the relaxed shape: 3.145 eV

atom	x (Å)	y (Å)	z (Å)	Fx (eV/Å)	Fy (eV/Å)	Fz (eV/Å)
F1	1.680	3.240	-0.454	-0.997	-2.599	0.985
C2	1.083	2.037	0.241	5.346	3.640	1.464
Br3	0.924	2.690	2.083	-0.198	-0.379	-0.398
C4	1.991	0.863	0.133	3.583	1.680	-0.820
C5	1.453	-0.346	0.778	-1.568	-3.577	-3.105
C6	0.005	-0.775	0.187	2.691	1.534	-0.365
C7	-1.114	-0.456	0.936	5.707	0.555	1.924
C8	-2.266	-0.742	0.475	-10.410	-1.083	-5.077
C9	-2.595	-1.169	-0.957	9.831	1.206	4.758
C10	-1.295	-1.405	-1.657	-10.498	-1.791	-3.691
C11	-0.157	-1.190	-1.168	8.005	1.485	3.240
H12	0.180	1.953	-0.148	-4.066	-0.494	-1.631
H13	3.099	1.108	0.593	-2.819	-0.293	-0.985
H14	2.194	0.773	-0.980	-0.372	-0.307	1.153
H15	2.106	-1.235	0.515	-0.435	1.065	0.459
H16	1.401	-0.280	1.816	-0.167	0.258	1.708
H17	-0.942	0.009	1.892	-0.237	-0.102	0.316
H18	-3.241	-0.502	1.017	1.599	-0.326	-0.258
H19	-3.503	-1.395	-1.248	-4.178	-0.984	-1.574
H20	-1.370	-1.843	-2.675	0.015	0.597	0.569
H21	0.727	-1.283	-1.874	-0.831	-0.082	1.328

# CSN(C(=O)O)[N+](=O)[O-]

Energy above the relaxed shape: 0.260 eV

atom	x (Å)	y (Å)	z (Å)	Fx (eV/Å)	Fy (eV/Å)	Fz (eV/Å)
C1	-0.403	1.833	1.028	-1.510	-0.685	-0.313
S2	0.649	1.462	-0.361	0.302	0.546	0.092
N3	0.369	-0.161	-0.570	0.856	-2.283	0.925
C4	1.082	-1.169	0.318	1.679	3.738	1.973
O5	1.773	-0.725	1.225	-1.538	-0.578	-1.850
O6	0.954	-2.399	0.061	-0.731	-2.005	-0.953
N7	-0.699	-0.573	-1.389	0.191	-0.519	-0.432
O8	-1.434	0.306	-1.726	-0.756	-0.148	-0.441
O9	-0.767	-1.779	-1.747	0.190	1.273	0.700
H10	-0.311	2.873	1.252	0.228	0.697	0.062
H11	-1.464	1.634	0.774	0.577	0.216	-0.050
H12	-0.179	1.247	1.900	0.511	-0.235	0.306
H13	0.348	-2.514	-0.706	0.002	-0.016	-0.017

# CC(C)/N=C/C=C/S(C)(=O)=O

Energy above the relaxed shape: 0.674 eV

atom	x (Å)	y (Å)	z (Å)	Fx (eV/Å)	Fy (eV/Å)	Fz (eV/Å)
C1	3.290	-0.923	-1.509	-0.005	0.005	0.027
C2	1.948	-1.504	-1.090	0.019	0.014	-0.047
C3	1.428	-2.493	-2.121	0.008	-0.026	0.001
N4	0.992	-0.412	-0.979	0.212	-0.277	0.064
C5	0.455	-0.217	0.158	-0.925	1.591	-1.131
C6	-0.539	0.936	0.237	1.595	-5.862	9.363
C7	-1.110	1.091	1.511	0.539	0.674	-3.161
S8	-2.208	2.446	1.701	-0.022	-0.117	0.198
C9	-3.779	1.667	1.911	-0.050	0.064	0.008
O10	-1.874	3.097	2.933	-0.018	0.077	0.051
O11	-2.240	3.180	0.472	-0.009	0.015	-0.019
H12	3.186	-0.401	-2.460	0.000	-0.002	-0.004
H13	3.657	-0.214	-0.768	-0.003	-0.011	-0.009
H14	4.026	-1.718	-1.624	0.008	-0.004	-0.004
H15	2.060	-2.013	-0.123	0.008	-0.014	0.013
H16	2.131	-3.315	-2.243	0.000	0.000	-0.002
H17	1.300	-1.995	-3.081	-0.002	0.004	0.000
H18	0.466	-2.902	-1.817	-0.005	-0.002	-0.001
H19	0.691	-0.837	1.030	-0.222	0.232	0.079
H20	-0.730	1.487	-0.517	-1.325	3.790	-5.160
H21	-0.920	0.516	2.408	0.193	-0.127	-0.256
H22	-3.740	1.014	2.778	0.005	-0.002	0.002
H23	-4.490	2.473	2.080	-0.002	-0.014	0.000
H24	-4.028	1.119	1.008	-0.001	-0.009	-0.012

# CC(=O)CC(=N)N(C)C

Energy above the relaxed shape: 6.738 eV

atom	x (Å)	y (Å)	z (Å)	Fx (eV/Å)	Fy (eV/Å)	Fz (eV/Å)
C1	1.094	0.737	-2.113	-5.952	12.844	-1.857
C2	-0.202	1.223	-1.350	-5.671	-5.590	-10.883
O3	-1.379	1.012	-2.154	5.814	1.749	4.098
C4	-0.334	1.398	-0.012	0.849	0.024	3.879
C5	0.460	0.292	0.883	-4.591	4.952	-4.786
N6	1.320	0.679	1.624	4.390	-0.589	3.946
N7	-0.006	-0.923	0.657	-5.688	0.537	-0.431
C8	-1.474	-1.120	0.467	-0.155	4.142	-1.220
C9	0.350	-1.760	1.639	3.637	-8.445	-1.280
H10	1.598	0.251	-1.550	6.428	-6.911	6.158
H11	0.959	0.694	-3.134	-0.250	-0.850	-1.737
H12	1.689	1.955	-1.937	-1.039	-3.235	-0.810
H13	0.220	2.290	0.070	0.872	1.453	1.252
H14	-1.345	1.601	0.300	-0.270	-0.209	0.051
H15	1.675	1.612	1.605	-0.440	0.377	-0.312
H16	-2.194	-0.928	1.229	0.429	-0.043	1.906
H17	-1.767	-1.976	0.026	0.195	-3.578	-1.042
H18	-1.913	-0.446	-0.252	0.567	0.717	-0.684
H19	0.100	-2.841	1.129	0.047	1.978	1.980
H20	0.258	-1.821	2.709	-0.945	1.139	0.318
H21	1.375	-1.820	1.354	1.773	-0.461	1.454

# O=[N+]([O-])CCCF

Energy above the relaxed shape: 0.126 eV

atom	x (Å)	y (Å)	z (Å)	Fx (eV/Å)	Fy (eV/Å)	Fz (eV/Å)
O1	-0.548	1.891	-0.915	0.280	-0.373	-0.284
N2	-0.224	1.660	0.237	-1.671	2.130	1.100
O3	-0.639	2.350	1.196	0.776	-1.114	-0.892
C4	0.692	0.567	0.535	1.360	-0.481	-0.896
C5	0.555	-0.588	-0.477	-0.099	0.271	1.270
C6	-0.783	-1.285	-0.322	0.296	-0.278	-1.329
F7	-0.911	-1.781	0.947	0.013	-0.193	0.503
H8	1.702	1.022	0.483	-0.533	-0.270	-0.049
H9	0.521	0.283	1.550	-0.246	-0.244	0.508
H10	0.699	-0.203	-1.474	-0.037	-0.054	-0.299
H11	1.338	-1.298	-0.226	0.183	-0.080	-0.156
H12	-1.581	-0.582	-0.501	-0.419	0.167	0.001
H13	-0.883	-2.125	-1.045	0.097	0.520	0.522